Bond strengths of CC(=O)Oc1cncc(C=O)c1 (computed, gas phase, 298.15 K, machine-learned potential, ±2 kJ/mol)

bond: radicals formed | bond dissociation enthalpy (kJ/mol)
- C-O: acetyl radical (C[C]=O) + [O]c1cncc(C=O)c1 | 327.4
- C-H: CC(=O)Oc1cncc([C]=O)c1 + hydrogen atom ([H]) | 382.1
- C-C: methyl radical ([CH3]) + O=[C]Oc1cncc(C=O)c1 | 395.2
- C-C: CC(=O)Oc1c[c]cnc1 + formyl radical ([CH]=O) | 412.1
- C-H: [CH2]C(=O)Oc1cncc(C=O)c1 + hydrogen atom ([H]) | 412.4
- C-O: CC([O])=O + O=Cc1c[c]cnc1 | 416.3
- C-H: CC(=O)Oc1[c]ncc(C=O)c1 + hydrogen atom ([H]) | 452.4
- C-H: CC(=O)Oc1cn[c]c(C=O)c1 + hydrogen atom ([H]) | 453.0
- C-H: CC(=O)Oc1[c]c(C=O)cnc1 + hydrogen atom ([H]) | 476.2